Geometry (computed, gas phase, Å, at the energy minimum):

18
C6H10O2
H 2.06 -0.23 -1.26
H -0.56 2.98 1.75
H 0.29 1.37 -1.51
C -0.69 2.49 0.79
H -0.52 3.23 0.01
H 1.66 -2.51 -0.77
O -1.32 -1.70 0.36
H 0.08 0.58 1.41
H -1.72 2.16 0.71
H -1.22 -3.95 0.29
C 1.08 -0.49 -0.89
C 0.27 1.32 0.64
C 0.11 0.63 -0.73
O -0.37 -3.68 -0.08
C 0.88 -1.79 -0.60
H 1.30 1.65 0.76
H -0.91 0.28 -0.82
C -0.38 -2.33 -0.06
SMILES: CCC/C=C\C(=O)O

23
C7H13BO2
H 0.12 -1.90 1.88
O 0.95 2.22 2.10
H 2.16 -0.68 2.17
H -0.28 2.21 -0.03
C -0.17 -2.01 -0.31
C -0.10 1.20 -0.40
H -0.43 -0.10 -2.06
H -2.51 2.05 -1.39
H -0.00 -2.74 -1.09
B 1.23 0.95 1.71
O 2.06 0.21 2.51
H -1.18 -1.65 -0.22
H -2.68 0.34 -1.02
C 0.62 0.38 0.39
H 1.39 2.44 2.92
C -2.23 1.05 -1.71
H 1.84 -1.17 -0.57
H -0.29 1.60 -2.46
C 0.93 -1.03 -0.00
C -0.71 0.90 -1.73
C 0.62 -2.16 0.96
H -2.65 0.88 -2.70
H 1.31 -2.98 1.04
SMILES: CC/C=C(/B(O)O)C1CC1

25
C10H11NO3
H 2.37 -2.72 -2.91
C 2.96 -0.93 -2.65
H -1.13 3.10 3.81
H -2.48 2.60 2.77
N 2.01 -0.49 -1.66
O 0.50 2.53 2.03
C -0.22 -0.55 -0.68
H 2.59 -0.62 -3.63
C -2.33 -0.96 0.42
C -2.06 0.07 1.31
H 2.34 -0.19 -0.76
H -2.78 0.31 2.08
H -3.25 -1.52 0.50
C -0.88 0.80 1.21
H -1.74 1.43 3.86
H 3.91 -0.44 -2.45
H -1.60 -2.06 -1.28
O 0.37 -1.63 -2.71
C 0.73 -0.94 -1.77
C 0.04 0.48 0.21
C -1.41 -1.27 -0.57
C -0.55 1.93 2.14
C -1.54 2.29 3.22
H 0.93 1.09 0.15
O 3.20 -2.31 -2.62
SMILES: CC(=O)c1cccc(C(=O)NCO)c1

20
C5H9N3O3
N 0.33 -0.20 0.26
H -0.87 -0.71 2.35
H 3.51 0.64 -2.25
H 2.51 -0.46 -3.19
C 3.12 -0.38 -2.28
C 2.28 -0.63 -1.06
N -3.53 0.85 1.53
O -2.94 -0.28 3.41
H -4.40 1.12 1.93
H 0.34 -0.21 -1.84
H 1.13 1.17 -1.11
C -2.69 0.13 2.30
N -1.45 -0.18 1.72
C -0.94 0.23 0.51
H -3.21 1.19 0.63
O 2.64 -1.37 -0.17
H 3.94 -1.08 -2.32
H 0.81 -0.85 0.86
O -1.55 0.93 -0.29
C 0.96 0.10 -0.99
SMILES: CC(=O)CNC(=O)NC(N)=O